Reaction enthalpies from bond strengths (computed, isolated molecules, 298.15 K, bond dissociation enthalpies in kcal/mol, ±0.5 kcal/mol):

C=CC1CC1CC(C)=O + CCl (chloromethane) -> CC(C)=O (acetone) + C=CC1CC1CCl: ΔH -1.6 kcal/mol
  broken: C-C in C=CC1CC1CC(C)=O 79.9, C-Cl in CCl (chloromethane) 83.6
  formed: C-C in CC(C)=O (acetone) 84.2, C-Cl in C=CC1CC1CCl 80.9

N#CC=N + C (methane) -> CC=N + C#N (hydrogen cyanide): ΔH 2.7 kcal/mol
  broken: C-C in N#CC=N 113.6, C-H in C (methane) 104.7
  formed: C-C in CC=N 89.3, C-H in C#N (hydrogen cyanide) 126.3